Computed bond dissociation enthalpies of CP(C)CCCN (gas phase, 298.15 K, from a machine-learned potential, ±0.4 kcal/mol)

| bond | radicals formed | bond dissociation enthalpy (kcal/mol) |
| --- | --- | --- |
| C-P | [CH3] + C[P]CCCN | 74.1 |
| C-P | C[P]C + [CH2]CCN | 72.6 |
| C-C | [CH2]P(C)C + [CH2]CN | 84.1 |
| C-C | [CH2]CP(C)C + [CH2]N | 80.4 |
| C-N | [CH2]CCP(C)C + [NH2] | 85.6 |
| C-H | [CH2]P(C)CCCN + [H] | 97.3 |
| C-H | CP(C)[CH]CCN + [H] | 95.2 |
| C-H | CP(C)C[CH]CN + [H] | 96.9 |
| C-H | CP(C)CC[CH]N + [H] | 91.7 |
| N-H | CP(C)CCC[NH] + [H] | 99.3 |